Calculated positions (Å), relaxed positions (Å), forces (eV/Å, ±0.009) and work on the way back, half of force times distance (eV), distorted molecules. Atoms in the order of the SMILES, hydrogens last

Cc1ccc(/C=N\C[S@@](C)=O)cc1:

atom x y z x0 y0 z0 Fx Fy Fz work
C1 1.246 3.548 -2.358 1.276 3.435 -2.432 7.499 -10.504 -4.475 0.872
C2 0.867 2.218 -1.742 0.969 2.092 -1.832 2.910 2.751 -15.514 0.673
C3 0.727 2.022 -0.588 0.747 1.951 -0.463 -3.032 -3.378 19.024 1.279
C4 0.434 0.644 0.011 0.489 0.709 0.106 0.756 2.677 4.138 0.304
C5 0.564 -0.589 -0.625 0.446 -0.430 -0.700 -0.506 8.828 -3.054 0.846
C6 0.174 -1.747 -0.144 0.193 -1.792 -0.176 0.750 -9.099 1.205 0.193
N7 -0.793 -2.137 0.590 -0.723 -2.226 0.602 4.387 -3.826 -2.331 0.310
C8 -1.638 -1.312 1.092 -1.712 -1.328 1.126 -7.605 1.932 0.858 0.281
S9 -1.546 -1.058 2.816 -1.467 -0.975 2.899 3.660 2.510 3.483 0.393
C10 -1.334 -2.734 3.571 -1.318 -2.674 3.450 -3.095 -1.027 -11.781 0.657
O11 -0.096 -0.375 3.089 -0.123 -0.363 3.057 -3.440 -1.619 -0.810 0.050
C12 0.611 -0.407 -2.014 0.699 -0.299 -2.068 1.229 11.708 3.109 0.602
C13 0.904 1.118 -2.583 0.942 0.946 -2.627 -0.481 -7.735 -2.551 0.712
H14 0.991 4.251 -1.884 0.915 4.240 -1.796 -3.416 9.897 6.740 0.372
H15 0.908 3.555 -3.308 0.819 3.540 -3.414 -1.310 0.351 -3.081 0.219
H16 2.466 3.522 -2.519 2.353 3.564 -2.554 -2.940 0.296 0.678 0.160
H17 0.786 2.935 0.199 0.786 2.826 0.174 -0.317 -2.390 -1.695 0.151
H18 0.255 0.591 1.226 0.356 0.615 1.176 0.607 0.366 -3.114 0.113
H19 0.839 -2.665 -0.570 0.865 -2.558 -0.563 -1.501 1.851 0.941 0.083
H20 -1.771 -0.319 0.607 -1.760 -0.346 0.649 0.200 -0.162 0.574 0.015
H21 -2.778 -1.823 1.034 -2.692 -1.806 1.076 2.405 1.194 0.154 0.117
H22 -1.126 -2.695 4.473 -1.149 -2.629 4.523 1.599 0.839 8.469 0.221
H23 -2.394 -3.245 3.294 -2.245 -3.204 3.235 2.743 0.669 0.816 0.194
H24 -0.445 -3.090 2.945 -0.479 -3.138 2.940 -1.437 -0.187 0.957 0.027
H25 0.779 -1.176 -2.495 0.694 -1.180 -2.698 1.299 -7.025 -5.775 0.545
H26 1.212 0.996 -3.752 1.119 1.031 -3.692 -0.966 1.081 3.034 0.155

Sum of the work: 9.544 eV. Energy above the relaxed shape: 9.274 eV

C=C[C@@H](OC/C=C/C#N)c1ccc(OC)cc1:

atom x y z x0 y0 z0 Fx Fy Fz work
C1 3.379 -0.282 -1.307 3.409 -0.267 -1.422 0.303 8.635 -6.617 0.450
C2 2.226 0.271 -1.867 2.226 0.244 -1.754 1.122 -9.667 6.184 0.480
C3 0.858 -0.333 -1.465 0.899 -0.350 -1.388 -0.119 0.168 1.130 0.040
O4 1.057 -1.509 -0.665 1.126 -1.545 -0.657 0.845 0.156 0.150 0.027
C5 -0.115 -2.216 -0.423 -0.051 -2.280 -0.440 1.801 -4.421 -1.635 0.213
C6 0.208 -3.608 0.353 0.246 -3.490 0.373 1.839 5.888 -1.667 0.366
C7 1.450 -3.671 0.839 1.459 -3.781 0.852 -2.056 -3.777 1.021 0.205
C8 1.696 -4.882 1.589 1.691 -4.955 1.634 2.828 -7.908 4.575 0.385
N9 1.987 -5.981 2.205 1.895 -5.902 2.268 -2.272 8.225 -4.540 0.286
C10 0.052 0.680 -0.505 0.060 0.633 -0.600 -4.695 -3.587 -12.920 0.679
C11 0.415 1.102 0.597 0.488 1.050 0.665 7.608 -0.165 7.704 0.544
C12 -0.267 1.868 1.419 -0.268 1.932 1.411 -3.555 3.788 2.316 0.114
C13 -1.437 2.319 0.799 -1.473 2.428 0.900 -0.409 3.919 9.722 0.712
O14 -2.296 3.205 1.833 -2.140 3.292 1.708 2.828 -1.698 -2.405 0.297
C15 -3.383 3.877 1.286 -3.368 3.801 1.225 2.241 -8.168 -10.224 0.639
C16 -1.913 1.978 -0.343 -1.909 2.028 -0.358 -3.221 1.192 -3.226 0.048
C17 -1.222 1.155 -1.098 -1.135 1.127 -1.093 3.114 -4.259 -2.805 0.188
H18 4.422 0.187 -1.683 4.324 0.228 -1.714 -2.529 -0.941 1.237 0.085
H19 3.438 -1.110 -0.859 3.484 -1.186 -0.862 0.091 -6.301 3.532 0.236
H20 2.195 1.127 -2.223 2.164 1.168 -2.316 -0.054 7.601 -3.773 0.332
H21 0.285 -0.721 -2.374 0.358 -0.595 -2.313 0.298 1.224 0.991 0.118
H22 -0.838 -1.726 0.097 -0.802 -1.672 0.078 -1.951 1.761 1.666 -0.003
H23 -0.534 -2.539 -1.389 -0.493 -2.584 -1.399 -0.214 0.190 0.035 -0.009
H24 -0.592 -4.193 0.598 -0.589 -4.147 0.578 -1.652 -1.684 0.552 -0.047
H25 2.256 -3.087 0.605 2.302 -3.135 0.659 1.521 1.695 -0.530 -0.020
H26 1.396 0.822 1.049 1.422 0.671 1.058 -0.464 -0.313 -0.860 0.014
H27 0.024 2.238 2.460 0.050 2.259 2.389 -0.415 -0.739 -1.859 0.053
H28 -3.753 4.382 1.938 -3.746 4.455 2.004 -4.154 6.450 7.402 0.465
H29 -4.200 3.053 0.978 -4.084 2.998 1.044 1.260 1.624 0.619 0.049
H30 -3.195 4.377 0.257 -3.224 4.374 0.307 0.023 -0.201 1.905 0.048
H31 -2.748 2.469 -0.751 -2.835 2.396 -0.772 -1.265 0.292 -0.145 0.046
H32 -1.648 0.750 -2.139 -1.485 0.810 -2.069 1.304 1.022 2.467 0.223

Sum of the work: 7.262 eV. Energy above the relaxed shape: 7.178 eV